Conformers, calculated (gas phase, atoms numbered as in the SMILES, hydrogens last, ±0.1 kcal/mol)

**C[S@](=O)/C=C\C(=O)COC(F)(F)F**

conformer	shape	energy above the lowest (kcal/mol)
1	C1-S2-C4-C5 -90°; C4-C5-C6-O7 14°; C5-C6-C8-O9 -10°; C6-C8-O9-C10 177°; C8-O9-C10-F11 -61°	0.00
2	C1-S2-C4-C5 -88°; C4-C5-C6-O7 13°; C5-C6-C8-O9 -23°; C6-C8-O9-C10 -88°; C8-O9-C10-F11 54°	0.06
3	C1-S2-C4-C5 -89°; C4-C5-C6-O7 13°; C5-C6-C8-O9 -19°; C6-C8-O9-C10 -90°; C8-O9-C10-F11 55°	0.06
4	C1-S2-C4-C5 -91°; C4-C5-C6-O7 16°; C5-C6-C8-O9 17°; C6-C8-O9-C10 91°; C8-O9-C10-F11 -54°	0.17

**BrC[C@H](c1cccnc1)c1cnno1**

conformer	shape	energy above the lowest (kcal/mol)
1	Br1-C2-C3-C4 -174°; C2-C3-C4-C5 -69°; C2-C3-C10-C11 -128°	0.00
2	Br1-C2-C3-C4 -64°; C2-C3-C4-C5 -68°; C2-C3-C10-C11 -130°	0.59
3	Br1-C2-C3-C4 -173°; C2-C3-C4-C5 111°; C2-C3-C10-C11 -127°	0.88
4	Br1-C2-C3-C4 59°; C2-C3-C4-C5 -93°; C2-C3-C10-C11 11°	1.12
5	Br1-C2-C3-C4 69°; C2-C3-C4-C5 98°; C2-C3-C10-C11 137°	1.68

**CNC[C@](C)(CCN)Nc1ncnn1/C(F)=N\OCc1ccon1**

conformer	shape	energy above the lowest (kcal/mol)
1	C1-N2-C3-C4 102°; N2-C3-C4-C5 -71°; C3-C4-C6-C7 -73°; C4-C6-C7-N8 178°; C6-C7-N8-H38 64°; hydrogen bond N9-H···N2 2.18 Å	0.00
2	C1-N2-C3-C4 170°; N2-C3-C4-C5 56°; C3-C4-C6-C7 -176°; C4-C6-C7-N8 73°; C6-C7-N8-H38 72°; hydrogen bond N9-H···N8 1.92 Å	1.97
3	C1-N2-C3-C4 91°; N2-C3-C4-C5 -43°; C3-C4-C6-C7 -164°; C4-C6-C7-N8 83°; C6-C7-N8-H38 -170°; hydrogen bond N2-H···N11 2.09 Å; hydrogen bond N9-H···N8 2.02 Å; hydrogen bond N9-H···O18 2.24 Å	3.91
4	C1-N2-C3-C4 -93°; N2-C3-C4-C5 -49°; C3-C4-C6-C7 -49°; C4-C6-C7-N8 -57°; C6-C7-N8-H38 -175°; hydrogen bond N9-H···O18 2.01 Å	3.95

**O=[N+]([O-])[C@H]1CC[C@](F)(CCC[C@H]2C[C@H]([C@H](O)CO)[C@@H](C(F)F)C2)S1**

conformer	shape	energy above the lowest (kcal/mol)
1	O1-N2-C4-C5 -17°; C6-C7-C9-C10 -178°; C7-C9-C10-C11 -179°; C9-C10-C11-C12 174°; C10-C11-C12-C13 -68°; hydrogen bond O16-H···O18 2.21 Å	0.00
2	O1-N2-C4-C5 139°; C6-C7-C9-C10 79°; C7-C9-C10-C11 -65°; C9-C10-C11-C12 -52°; C10-C11-C12-C13 -179°; hydrogen bond O16-H···O18 2.18 Å	0.21
3	O1-N2-C4-C5 -29°; C6-C7-C9-C10 -167°; C7-C9-C10-C11 -62°; C9-C10-C11-C12 -176°; C10-C11-C12-C13 180°	0.30
4	O1-N2-C4-C5 -78°; C6-C7-C9-C10 -178°; C7-C9-C10-C11 178°; C9-C10-C11-C12 60°; C10-C11-C12-C13 58°	0.39
5	O1-N2-C4-C5 -32°; C6-C7-C9-C10 61°; C7-C9-C10-C11 -91°; C9-C10-C11-C12 179°; C10-C11-C12-C13 176°; hydrogen bond O16-H···O18 2.21 Å	0.59

**O=[N+]([O-])[C@H]1CC[C@](F)(CCC[C@H]2C[C@@H]([C@@H](O)CO)[C@H](C(F)F)C2)S1**

conformer	shape	energy above the lowest (kcal/mol)
1	O1-N2-C4-C5 -30°; C6-C7-C9-C10 164°; C7-C9-C10-C11 61°; C9-C10-C11-C12 173°; C10-C11-C12-C13 175°; hydrogen bond O16-H···O18 2.21 Å	0.00
2	O1-N2-C4-C5 152°; C6-C7-C9-C10 -54°; C7-C9-C10-C11 -172°; C9-C10-C11-C12 -60°; C10-C11-C12-C13 -175°; hydrogen bond O18-H···O16 2.23 Å	1.19
3	O1-N2-C4-C5 -16°; C6-C7-C9-C10 -179°; C7-C9-C10-C11 172°; C9-C10-C11-C12 61°; C10-C11-C12-C13 159°; hydrogen bond O16-H···O18 2.14 Å	1.93
4	O1-N2-C4-C5 -35°; C6-C7-C9-C10 62°; C7-C9-C10-C11 178°; C9-C10-C11-C12 -179°; C10-C11-C12-C13 63°	2.57
5	O1-N2-C4-C5 149°; C6-C7-C9-C10 52°; C7-C9-C10-C11 68°; C9-C10-C11-C12 177°; C10-C11-C12-C13 -65°; hydrogen bond O16-H···O18 2.17 Å	2.86

**C[Si](C)(C)[C@H]1C[C@@H](F)[C@H](SCF)CS1**

conformer	shape	energy above the lowest (kcal/mol)
1	C1-Si2-C5-C6 58°; C7-C9-S10-C11 87°; C9-S10-C11-F12 72°; Si2 on C5 equatorial; F8 on C7 equatorial; S10 on C9 equatorial	0.00
2	C1-Si2-C5-C6 -63°; C7-C9-S10-C11 164°; C9-S10-C11-F12 77°; Si2 on C5 equatorial; F8 on C7 equatorial; S10 on C9 equatorial	0.81
3	C1-Si2-C5-C6 -62°; C7-C9-S10-C11 -35°; C9-S10-C11-F12 -65°; Si2 on C5 equatorial; F8 on C7 equatorial; S10 on C9 equatorial	0.93
4	C1-Si2-C5-C6 -62°; C7-C9-S10-C11 66°; C9-S10-C11-F12 -95°; Si2 on C5 equatorial; F8 on C7 equatorial; S10 on C9 equatorial	1.84
5	C1-Si2-C5-C6 179°; C7-C9-S10-C11 -86°; C9-S10-C11-F12 66°; Si2 on C5 equatorial; F8 on C7 equatorial; S10 on C9 equatorial	1.89